Conformers (calculated, gas phase, atoms numbered as in the SMILES, hydrogens last, from a machine-learned potential, ±0.4 kJ/mol):

Cc1ccc([SiH2]OCF)cc1

conformer,shape,energy above the lowest (kJ/mol)
1,C4-C5-Si6-O7 -84°; C5-Si6-O7-C8 -42°; Si6-O7-C8-F9 -60°,0.00
2,C4-C5-Si6-O7 -127°; C5-Si6-O7-C8 -100°; Si6-O7-C8-F9 68°,1.87
3,C4-C5-Si6-O7 138°; C5-Si6-O7-C8 103°; Si6-O7-C8-F9 -72°,2.05
4,C4-C5-Si6-O7 15°; C5-Si6-O7-C8 84°; Si6-O7-C8-F9 -77°,4.68
5,C4-C5-Si6-O7 -44°; C5-Si6-O7-C8 -160°; Si6-O7-C8-F9 -64°,5.79

CP(C)/C=C/[C@H](O)c1ccccc1

conformer,shape,energy above the lowest (kJ/mol)
1,C1-P2-C4-C5 122°; C4-C5-C6-O7 -122°; C5-C6-O7-H23 52°; C5-C6-C8-C9 -68°,0.00
2,C1-P2-C4-C5 -134°; C4-C5-C6-O7 -121°; C5-C6-O7-H23 52°; C5-C6-C8-C9 -76°,0.03
3,C1-P2-C4-C5 -131°; C4-C5-C6-O7 -126°; C5-C6-O7-H23 -170°; C5-C6-C8-C9 79°,1.54
4,C1-P2-C4-C5 -132°; C4-C5-C6-O7 -126°; C5-C6-O7-H23 -172°; C5-C6-C8-C9 83°,1.59
5,C1-P2-C4-C5 -174°; C4-C5-C6-O7 -116°; C5-C6-O7-H23 54°; C5-C6-C8-C9 -57°,6.80

CP(C)/C=C\[C@H](O)c1ccccc1

conformer,shape,energy above the lowest (kJ/mol)
1,C1-P2-C4-C5 -112°; C4-C5-C6-O7 -145°; C5-C6-O7-H23 -175°; C5-C6-C8-C9 -101°,0.00
2,C1-P2-C4-C5 146°; C4-C5-C6-O7 -143°; C5-C6-O7-H23 -176°; C5-C6-C8-C9 80°,0.01
3,C1-P2-C4-C5 -108°; C4-C5-C6-O7 -147°; C5-C6-O7-H23 -175°; C5-C6-C8-C9 -103°,0.02
4,C1-P2-C4-C5 145°; C4-C5-C6-O7 -133°; C5-C6-O7-H23 57°; C5-C6-C8-C9 89°,1.04
5,C1-P2-C4-C5 -121°; C4-C5-C6-O7 -128°; C5-C6-O7-H23 58°; C5-C6-C8-C9 -78°,1.18

CC(=O)O/C=C/CN(C)C

conformer,shape,energy above the lowest (kJ/mol)
1,C1-C2-O4-C5 -179°; C2-O4-C5-C6 -178°; C5-C6-C7-N8 -122°; C6-C7-N8-C9 67°,0.00
2,C1-C2-O4-C5 177°; C2-O4-C5-C6 166°; C5-C6-C7-N8 14°; C6-C7-N8-C9 75°,5.23
3,C1-C2-O4-C5 -179°; C2-O4-C5-C6 180°; C5-C6-C7-N8 -115°; C6-C7-N8-C9 62°,5.47
4,C1-C2-O4-C5 -178°; C2-O4-C5-C6 -174°; C5-C6-C7-N8 111°; C6-C7-N8-C9 63°,6.93